Conformers (calculated, gas phase, atoms numbered as in the SMILES, hydrogens last, ±0.1 kcal/mol)

C#C[C@@H]1CCC[C@@H](Cl)N1

conformer: shape | energy above the lowest (kcal/mol)
1: C2 on C3 equatorial; Cl8 on C7 axial | 0.00
2: C2 on C3 axial; Cl8 on C7 equatorial | 3.80

C#C[C@@H]1CCC[C@H](Cl)N1

1: C2 on C3 equatorial; Cl8 on C7 equatorial | 0.00
2: C2 on C3 equatorial; Cl8 on C7 equatorial | 1.16
3: differs in other angles | 1.93
4: differs in other angles | 5.23
5: differs in other angles | 6.47

OB(O)c1ccc(Cc2ccccc2)cc1

1: H17-O1-B2-O3 0°; O1-B2-O3-H18 -179°; O1-B2-C4-C5 2°; C6-C7-C8-C9 48°; C7-C8-C9-C10 68° | 0.00
2: H17-O1-B2-O3 -178°; O1-B2-O3-H18 1°; O1-B2-C4-C5 -173°; C6-C7-C8-C9 -48°; C7-C8-C9-C10 112° | 0.02
3: H17-O1-B2-O3 180°; O1-B2-O3-H18 0°; O1-B2-C4-C5 1°; C6-C7-C8-C9 -105°; C7-C8-C9-C10 -149° | 0.08
4: H17-O1-B2-O3 175°; O1-B2-O3-H18 175°; O1-B2-C4-C5 151°; C6-C7-C8-C9 -59°; C7-C8-C9-C10 -61° | 2.46
5: H17-O1-B2-O3 175°; O1-B2-O3-H18 175°; O1-B2-C4-C5 153°; C6-C7-C8-C9 82°; C7-C8-C9-C10 79° | 2.73